Computed positions (Å) and forces (kcal/mol/Å, ±0.2), distorted molecules. Atoms in the order of the SMILES, hydrogens last

**COC(C)([SiH3])OC**

Energy above the relaxed shape: 60.6 kcal/mol

19
positions, forces
C 1.922 -0.665 0.641 -34.9 88.3 213.0
O 0.555 -0.912 0.756 -13.4 -6.2 -33.3
C -0.243 -0.217 -0.174 50.5 29.0 -53.7
C -1.590 -0.746 -0.066 -53.9 -9.8 47.8
Si 0.404 -0.150 -2.174 3.4 14.3 66.0
O -0.205 1.226 0.127 20.3 -50.8 -75.8
C -0.747 1.462 1.288 121.6 87.9 165.8
H 2.132 0.508 0.883 -11.9 -54.5 -6.6
H 2.389 -0.750 -0.182 64.5 -39.9 -144.4
H 2.364 -1.209 1.552 -6.0 14.0 -41.8
H -2.371 -0.149 -0.487 -3.3 25.2 -3.7
H -1.864 -0.947 0.995 6.1 13.9 -8.6
H -1.860 -1.677 -0.468 19.0 -37.5 -25.0
H 0.641 -1.548 -2.421 6.1 -13.7 -13.0
H -0.690 0.410 -2.954 -4.2 1.6 -5.2
H 1.648 0.725 -2.220 -15.1 -13.0 -3.6
H -0.400 2.596 1.664 -13.5 -56.0 -26.3
H -0.256 0.872 2.224 -30.4 17.0 -50.5
H -1.724 1.570 1.409 -104.8 -9.8 -1.5

**CC(=O)OCC(=O)OCN(C)C**

Energy above the relaxed shape: 8.8 kcal/mol

25
positions, forces
C -0.589 -0.206 -3.135 -58.9 28.1 -7.8
C -1.092 -0.616 -1.802 -3.4 0.0 8.7
O -1.735 0.026 -1.018 -4.3 15.8 -0.5
O -0.726 -1.869 -1.521 23.6 -7.1 -20.5
C -0.984 -2.272 -0.227 -54.0 -54.0 28.6
C -0.247 -1.605 0.897 5.4 -5.5 -20.1
O -0.518 -1.779 2.043 -15.3 -6.9 29.7
O 0.755 -0.903 0.451 29.9 24.2 -10.0
C 1.501 -0.052 1.457 -2.9 -19.2 -16.8
N 1.070 1.251 1.460 -14.2 16.4 15.2
C 1.293 1.987 0.248 -11.4 30.7 -12.0
C -0.284 1.460 1.994 14.7 -1.8 30.6
H 0.436 -0.101 -3.117 51.2 4.3 2.8
H -1.060 0.759 -3.431 8.9 -17.2 6.4
H -0.845 -0.955 -3.855 -2.2 -10.6 -10.2
H -2.084 -2.177 -0.005 24.0 1.2 -2.0
H -0.791 -3.388 -0.168 1.5 31.0 -3.5
H 1.360 -0.549 2.386 -4.7 -4.0 18.7
H 2.527 -0.133 1.147 7.1 -0.3 -7.6
H 0.591 1.710 -0.542 -3.7 -2.9 -1.8
H 1.114 3.084 0.431 8.7 -24.1 -1.6
H 2.289 1.839 -0.161 3.9 0.2 6.8
H -0.394 0.882 2.952 2.3 12.3 -22.7
H -1.063 1.161 1.309 -6.6 -4.6 -8.5
H -0.404 2.526 2.222 0.4 -6.0 -1.9